**Bond strengths of C#CC1CCCC(O)O1 (computed, isolated molecules, 298.15 K, from a machine-learned potential, ±2 kJ/mol)**

bond: radicals formed, bond dissociation enthalpy (kJ/mol)
C-H: C#C[C]1CCCC(O)O1 + [H], 358.4
C-H: C#CC1CCC[C](O)O1 + [H], 395.9
C-H: C#CC1C[CH]CC(O)O1 + [H], 416.9
C-O: C#CC1CCC[CH]O1 + [OH], 418.7
C-H: C#CC1CC[CH]C(O)O1 + [H], 424.0
C-H: C#CC1[CH]CCC(O)O1 + [H], 424.5
O-H: C#CC1CCCC([O])O1 + [H], 443.8
C-C: [C]#C + OC1CCC[CH]O1, 504.0
C-H: [C]#CC1CCCC(O)O1 + [H], 558.0